**Calculated proton affinities of O=CCPO (isolated molecules, 298.15 K, from a machine-learned potential, ±0.4 kcal/mol)**

| ion formed | atom | proton affinity (kcal/mol) |
| --- | --- | --- |
| O=CC[PH2+]O | P | 208.9 |
| OPCC=[OH+] | O | 195.7 |